# Proton affinities of C#CCC(N)CC(C)=O, calculated (isolated molecules, 298.15 K, machine-learned potential, ±0.5 kcal/mol)

| ion formed | atom | proton affinity (kcal/mol) |
| --- | --- | --- |
| C#CCC([NH3+])CC(C)=O | N | 228.1 |